# Bond lengths and angles, calculated (gas phase, atoms numbered as in the SMILES, hydrogens last)

## CC(=C=O)CF

bond: length (Å)
C1-C2: 1.506
C2=C3: 1.317
C3=O4: 1.163
C2-C5: 1.487
C5-F6: 1.396

angle: value (degrees)
C1-C2-C3: 121.3
C1-C2-C5: 120.4
C3-C2-C5: 118.2
C2-C3-O4: 178.8
C2-C5-F6: 110.7

## CC(=C=O)CO

bond: length (Å)
C1-C2: 1.506
C2=C3: 1.315
C3=O4: 1.166
C2-C5: 1.502
C5-O6: 1.421

angle: value (degrees)
C1-C2-C3: 121.5
C1-C2-C5: 120.0
C3-C2-C5: 118.5
C2-C3-O4: 179.2
C2-C5-O6: 112.5

## CC(=C=O)CP(C)C

bond: length (Å)
C1-C2: 1.507
C2=C3: 1.314
C3=O4: 1.168
C2-C5: 1.507
C5-P6: 1.855
P6-C7: 1.835
P6-C8: 1.837

angle: value (degrees)
C1-C2-C3: 120.4
C1-C2-C5: 120.0
C3-C2-C5: 119.6
C2-C3-O4: 179.6
C2-C5-P6: 112.0
C5-P6-C7: 98.4
C5-P6-C8: 98.1
C7-P6-C8: 99.4